Computed forces (±0.9 kJ/mol/Å), one bond to hydrogen stretched or pressed. Atoms in the order of the SMILES, hydrogens last

molecule	bond	relaxed length (Å)	length (Å)	force on H, away from its neighbour (kJ/mol/Å)	energy above the relaxed shape (kJ/mol)
N#C[C@H](O)/C=C/C(=O)CN	O4–H12	0.959	1.247	-561.7	111.7
FC(F)(F)O/C=C/C=C/C=C\Oc1ccccc1	C16–H27	1.080	1.296	-405.8	53.6
COC(CO)(OC)P(C)C	C1–H12	1.092	1.419	-417.7	93.6